## Tautomeric equilibria, computed (gas phase, 298.15 K, from a machine-learned potential, ±0.4 kcal/mol)

tautomer A: tautomer B, ΔH (A to B) (kcal/mol), ΔG (A to B) (kcal/mol), B at equilibrium (%)
CN(C=CO)[N+](=O)[O-]: CN(CC=O)[N+](=O)[O-], -8.3, -7.9, >99
CN(C=[N+]([O-])O)[N+](=O)[O-]: CN(C[N+](=O)[O-])[N+](=O)[O-], -14.7, -14.3, >99
CC(O)=CCN=C=N: CC(=O)CCN=C=N, -10.1, -10.5, >99
C=C(O)CCN=C=N: CC(=O)CCN=C=N, -11.9, -12.4, >99
COC(O)=CN=C=N: COC(=O)CN=C=N, -21.3, -22.0, >99